Conformers of CC(=O)S[C@H]1CN[C@H](NO)[C@@]1([C@H](C)CF)[N+](=O)[O-] (calculated, gas phase, atoms numbered as in the SMILES, hydrogens last, ±0.4 kJ/mol):

| conformer | shape | energy above the lowest (kJ/mol) |
| --- | --- | --- |
| 1 | C1-C2-S4-C5 176°; C2-S4-C5-C6 92°; N7-C8-N9-O10 55°; C8-N9-O10-H28 -48°; C8-C11-C12-C13 57°; hydrogen bond O10-H···N7 2.14 Å | 0.00 |
| 2 | C1-C2-S4-C5 -179°; C2-S4-C5-C6 119°; N7-C8-N9-O10 55°; C8-N9-O10-H28 -43°; C8-C11-C12-C13 178°; hydrogen bond O10-H···N7 2.12 Å | 1.46 |
| 3 | C1-C2-S4-C5 -179°; C2-S4-C5-C6 118°; N7-C8-N9-O10 58°; C8-N9-O10-H28 125°; C8-C11-C12-C13 168° | 1.72 |
| 4 | C1-C2-S4-C5 -175°; C2-S4-C5-C6 -52°; N7-C8-N9-O10 58°; C8-N9-O10-H28 -42°; C8-C11-C12-C13 51°; hydrogen bond O10-H···N7 2.13 Å | 10.81 |
| 5 | C1-C2-S4-C5 177°; C2-S4-C5-C6 71°; N7-C8-N9-O10 69°; C8-N9-O10-H28 -126°; C8-C11-C12-C13 75° | 15.64 |